## Electron affinities of radicals, computed (isolated molecules, 298.15 K, ±0.019 eV)

radical: anion; electron affinity (eV)
N#C[C](N)CCN: N#C[C-](N)CCN; 0.903
N#CC([NH])CCN: N#CC([NH-])CCN; 1.662
N#CC(N)CC[NH]: N#CC(N)CC[NH-]; 1.396